Calculated positions (Å) and forces (kJ/mol/Å, ±0.9), a distorted molecule. Atoms in the order of the SMILES, hydrogens last

OC/N=C\c1ccccc1:

Energy above the relaxed shape: 42.9 kJ/mol

atom  x (Å)   y (Å)   z (Å)   Fx (kJ/mol/Å)  Fy (kJ/mol/Å)  Fz (kJ/mol/Å)
O1    -0.011  0.324   3.881   -83.2          28.1           -69.4
C2    0.209   0.534   2.498   -48.6          206.5          28.1
N3    1.204   -0.336  2.031   104.3          -131.8         -36.3
C4    1.291   -0.772  0.830   -168.4         223.5          61.2
C5    0.446   -0.359  -0.304  -109.5         -65.3          -218.7
C6    -0.216  0.876   -0.508  22.0           65.1           49.2
C7    -0.989  1.173   -1.642  185.9          -389.5         27.9
C8    -1.118  0.149   -2.630  -133.2         264.8          54.8
C9    -0.555  -1.074  -2.472  131.0          25.0           143.5
C10   0.259   -1.314  -1.352  4.7            43.3           75.3
H11   0.806   -0.009  4.204   100.1          -42.7          52.9
H12   -0.773  0.429   2.019   20.2           -0.5           -4.5
H13   0.578   1.612   2.350   -47.0          -122.7         5.8
H14   2.046   -1.448  0.588   116.2          -111.4         -13.7
H15   -0.070  1.673   0.223   -9.6           -23.5          -17.0
H16   -1.420  2.092   -1.747  -100.9         206.0          -30.6
H17   -1.757  0.407   -3.473  27.1           -35.3          -4.7
H18   -0.643  -1.770  -3.242  -13.6          -121.1         -88.8
H19   0.754   -2.265  -1.230  2.5            -18.5          -15.1